Vibrations of C(#C[C@@H]1COCC[C@@H]2c3conc3C[C@H]12)c1ncon1, C14H13N3O3 (calculated, gas phase, harmonic)

Vibrational wavenumbers, cm⁻¹: 19, 24, 32, 55, 96, 123, 141, 174, 190, 241, 274, 288, 324, 336, 388, 417, 429, 466, 486, 514, 530, 557, 587, 623, 633, 695, 701, 737, 747, 777, 814, 839, 867, 874, 907, 908, 913, 929, 953, 968, 976, 980, 1003, 1026, 1048, 1070, 1088, 1108, 1114, 1144, 1146, 1165, 1187, 1210, 1220, 1242, 1277, 1287, 1292, 1302, 1304, 1327, 1335, 1350, 1360, 1364, 1392, 1399, 1405, 1429, 1445, 1483, 1487, 1493, 1506, 1515, 1558, 1572, 1671, 2319, 2978, 2982, 3009, 3016, 3040, 3052, 3064, 3098, 3104, 3106, 3111, 3275, 3279
Zero-point energy: 678 kJ/mol
Entropy at 298.15 K (vibrations below 60 cm^-1 counted as 60): 531.1 J/(mol K)
Rotational constants (GHz): 0.482, 0.298, 0.233